## Isomers (calculated, isolated molecules, 298.15 K, machine-learned potential, ±1.4 kJ/mol)

### C12H13NO

isomer	ΔH relative to the lowest isomer listed (kJ/mol)
C(=C\Cc1ccccc1)/C=N/[C@H]1CO1	0
C(=C/Cc1ccccc1)/C=N/[C@H]1CO1	8
C(/C=C/Cc1ccccc1)=N/[C@H]1CO1	17
C(=C/Cc1ccccc1)/C=N\[C@H]1CO1	27

### C12H20ClF3N2OSi

isomer	ΔH relative to the lowest isomer listed (kJ/mol)
C[C@H]1[C@@H](C#N)[C@H]([Si](C)(C)C)C[C@H](OC(F)(F)F)N[C@@H]1Cl	0
C[C@H]1[C@H](C#N)[C@H]([Si](C)(C)C)C[C@H](OC(F)(F)F)N[C@H]1Cl	0
C[C@H]1[C@@H](C#N)[C@H]([Si](C)(C)C)C[C@H](OC(F)(F)F)N[C@H]1Cl	10
C[C@H]1[C@H](C#N)[C@@H]([Si](C)(C)C)C[C@H](OC(F)(F)F)N[C@@H]1Cl	15

### C14H30N3O2PSi

isomer	ΔH relative to the lowest isomer listed (kJ/mol)
C#CC(N)(N)[C@H]1C[C@H]([Si](C)(C)CC)OC[C@@H]1[P@@](C)CNO	0
C#CC(N)(N)[C@H]1C[C@H]([Si](C)(C)CC)OC[C@@H]1[P@](C)CNO	6
C#CC(N)(N)[C@H]1C[C@H]([Si](C)(C)CC)OC[C@H]1[P@@](C)CNO	9
C#CC(N)(N)[C@H]1C[C@H]([Si](C)(C)CC)OC[C@H]1[P@](C)CNO	15

### C15H18N2O4S3

isomer	ΔH relative to the lowest isomer listed (kJ/mol)
CS[C@H]1C[C@H](OC(=O)c2cnc3c(n2)S[C@H](C(=O)O)CC3)C[C@@H]1S	0
CS[C@H]1C[C@H](OC(=O)c2cnc3c(n2)S[C@@H](C(=O)O)CC3)C[C@H]1S	0
CS[C@H]1C[C@H](OC(=O)c2cnc3c(n2)S[C@H](C(=O)O)CC3)C[C@H]1S	2
CS[C@H]1C[C@H](OC(=O)c2cnc3c(n2)S[C@@H](C(=O)O)CC3)C[C@@H]1S	3

### C4H8NO3P

isomer	ΔH relative to the lowest isomer listed (kJ/mol)
N#CCCCP(=O)(O)O	0
COP(OC)OCC#N	259
CP(C)[C@H]1O[C@@H]1[N+](=O)[O-]	690

### C6H9N3

isomer	ΔH relative to the lowest isomer listed (kJ/mol)
NCc1cc(N)ccn1	0
Cc1ncc(CN)cn1	21